Effects of one substituent (computed, isolated molecules, 298.15 K, machine-learned potential, ±0.6 kcal/mol)

**Hydration of the carbonyl group with O**

carboxy: CCC(=O)CC(=O)O, CCC(O)(O)CC(=O)O, -8.5
methylsulfonyl: CCC(=O)CS(C)(=O)=O, CCC(O)(O)CS(C)(=O)=O, -8.1
acetoxy: CCC(=O)COC(C)=O, CCC(O)(O)COC(C)=O, -6.9
acetamido: CCC(=O)CNC(C)=O, CCC(O)(O)CNC(C)=O, -6.6
4-nitrophenyl: CCC(=O)Cc1ccc([N+](=O)[O-])cc1, CCC(O)(O)Cc1ccc([N+](=O)[O-])cc1, -6.6
hydroxy: CCC(=O)CO, CCC(O)(O)CO, -6.1
trifluoromethyl: CCC(=O)CC(F)(F)F, CCC(O)(O)CC(F)(F)F, -5.7
cyanomethyl: CCC(=O)CCC#N, CCC(O)(O)CCC#N, -5.2

**Hydrolysis of the C(=O)-N bond with O**

substituent: molecule, product, reaction enthalpy (kcal/mol)
trifluoromethyl: O=C(NCCl)OCC(F)(F)F, NCCl + O=C(O)OCC(F)(F)F, 4.1
hydroxymethyl: O=C(NCCl)OCCO, NCCl + O=C(O)OCCO, 4.5
ethynyl: C#CCOC(=O)NCCl, C#CCOC(=O)O + NCCl, 4.9
amino: NCOC(=O)NCCl, NCCl + NCOC(=O)O, 4.9
acetyl: CC(=O)COC(=O)NCCl, CC(=O)COC(=O)O + NCCl, 5.2
chloro: O=C(NCCl)OCCl, NCCl + O=C(O)OCCl, 5.2
nitro: O=C(NCCl)OC[N+](=O)[O-], NCCl + O=C(O)OC[N+](=O)[O-], 5.6
methylsulfonyl: CS(=O)(=O)COC(=O)NCCl, CS(=O)(=O)COC(=O)O + NCCl, 6.1